Calculated reaction thermochemistry (isolated molecules, 298.15 K, machine-learned potential, ±3 kJ/mol):

reaction	type	ΔH (kJ/mol)	Gibbs energy of reaction (kJ/mol)
NCc1ccnc(C2CC2)c1 + hydrogen, [H][H] ⇌ CCCc1cc(CN)ccn1	opening of the three-membered ring with hydrogen	-142.1	-110.2
NCc1ccnc(C2CC2)c1 + chlorine, ClCl ⇌ NCc1cc(C2CC2)ncc1Cl + hydrogen chloride, Cl	chlorination of the aromatic ring	-122.7	-119.9
O=Cc1coc(S)n1 + hydrogen peroxide, OO ⇌ O=C(O)c1coc(S)n1 + water, O	oxidation of the C(=O)-H group with hydrogen peroxide	-361.7	-355.1
O=Cc1coc(S)n1 + hydroxylamine, NO ⇌ ON=Cc1coc(S)n1 + water, O	oxime formation	-63.7	-56.2
OB(O)N1CCSC1O + hydrogen peroxide, OO ⇌ O=S1CCN(B(O)O)C1O + water, O	oxidation of the sulfur atom with hydrogen peroxide	-194.3	-192.0
OB(O)N1CCSC1O + chlorine, ClCl ⇌ OB(O)N1CC(Cl)SC1O + hydrogen chloride, Cl	chlorination of a saturated carbon	-106.3	-107.0
COCC=CCCl + hydrogen chloride, Cl ⇌ COCC(Cl)CCCl	addition of hydrogen chloride to the C=C bond	-72.5	-26.0
COCC=CCCl + hydrogen bromide, Br ⇌ COCCC(Br)CCl	addition of hydrogen bromide to the C=C bond	-81.3	-34.1
O=C(O)Cn1ccc(=O)cc1 + nitric acid, O[N+](=O)[O-] ⇌ O=C(O)Cn1ccc(=O)cc1[N+](=O)[O-] + water, O	nitration of the aromatic ring with nitric acid	-93.9	-85.0
O=C(O)Cn1ccc(=O)cc1 + methane, C ⇌ CCn1ccc(=O)cc1 + formic acid, O=CO	exchange of groups with methane	20.4	12.0
COCC=NCN(C)C + hydrogen, [H][H] ⇌ COCCNCN(C)C	hydrogenation of the C=N bond	-98.6	-59.4
COCC=NCN(C)C + methane, C ⇌ CC=NCN(C)C + dimethyl ether, COC	exchange of groups with methane	13.1	6.8